Computed bond strengths (gas phase, 298.15 K, some bonds left out, ±1.9 kJ/mol):

NC1(S)CCCN1:

| bond | radicals formed | bond dissociation enthalpy (kJ/mol) |
| --- | --- | --- |
| C-N | amino radical ([NH2]) + S[C]1CCCN1 | 332.4 |
| C-S | N[C]1CCCN1 + sulfanyl radical ([SH]) | 288.7 |
| N-H | [NH]C1(S)CCCN1 + hydrogen atom ([H]) | 415.3 |
| S-H | NC1([S])CCCN1 + hydrogen atom ([H]) | 355.0 |
| C-H | NC1(S)[CH]CCN1 + hydrogen atom ([H]) | 404.4 |
| C-H | NC1(S)C[CH]CN1 + hydrogen atom ([H]) | 404.8 |
| C-H | NC1(S)CC[CH]N1 + hydrogen atom ([H]) | 380.0 |
| N-H | NC1(S)CCC[N]1 + hydrogen atom ([H]) | 393.7 |

NC12CCCC1OCC2:

| bond | radicals formed | bond dissociation enthalpy (kJ/mol) |
| --- | --- | --- |
| C-N | amino radical ([NH2]) + C1C[C]2CCOC2C1 | 371.4 |
| N-H | [NH]C12CCCC1OCC2 + hydrogen atom ([H]) | 417.0 |
| C-H | NC12[CH]CCC1OCC2 + hydrogen atom ([H]) | 413.5 |
| C-H | NC12C[CH]CC1OCC2 + hydrogen atom ([H]) | 416.4 |
| C-H | NC12CC[CH]C1OCC2 + hydrogen atom ([H]) | 416.9 |
| C-H | NC12CCC[C]1OCC2 + hydrogen atom ([H]) | 402.1 |
| C-H | NC12C[CH]OC1CCC2 + hydrogen atom ([H]) | 396.1 |
| C-H | NC12[CH]COC1CCC2 + hydrogen atom ([H]) | 414.3 |

NC1C(F)CC1(N)O:

| bond | radicals formed | bond dissociation enthalpy (kJ/mol) |
| --- | --- | --- |
| C-N | amino radical ([NH2]) + NC1(O)[CH]C(F)C1 | 387.5 |
| C-F | NC1[CH]CC1(N)O + fluorine atom ([F]) | 485.1 |
| C-N | NC1[C](O)CC1F + amino radical ([NH2]) | 383.9 |
| C-O | N[C]1CC(F)C1N + hydroxyl radical ([OH]) | 407.0 |
| N-H | [NH]C1C(F)CC1(N)O + hydrogen atom ([H]) | 426.0 |
| C-H | N[C]1C(F)CC1(N)O + hydrogen atom ([H]) | 394.6 |
| C-H | NC1[C](F)CC1(N)O + hydrogen atom ([H]) | 419.7 |
| C-H | NC1C(F)[CH]C1(N)O + hydrogen atom ([H]) | 431.2 |
| N-H | [NH]C1(O)CC(F)C1N + hydrogen atom ([H]) | 422.5 |